Calculated geometry of C1CNCCNC1, C5H12N2 (gas phase, Å, at the energy minimum)

19
C1CNCCNC1
C 1.6408 -0.0824 0.2132
C 0.6095 0.1107 1.3178
N -0.3860 1.1062 0.9283
C -1.6008 0.5713 0.3309
C -1.3123 -0.3988 -0.8241
N -0.1253 -0.1378 -1.6230
C 1.0932 -0.7147 -1.0647
H 2.4604 -0.7053 0.5832
H 2.0571 0.9005 -0.0168
H 0.1484 -0.8500 1.5875
H 1.1208 0.4738 2.2094
H -0.6339 1.6792 1.7206
H -2.2354 0.0394 1.0549
H -2.1778 1.4202 -0.0398
H -1.2123 -1.4127 -0.4346
H -2.1906 -0.4071 -1.4726
H -0.0060 0.8590 -1.7503
H 0.8835 -1.7722 -0.8859
H 1.8667 -0.6795 -1.8338

Rotational constants (GHz): 3.384, 3.065, 1.844